**Tautomers, computed (gas phase, 298.15 K, machine-learned potential, ±2 kJ/mol)**

tautomer A: tautomer B, ΔH (A to B) (kJ/mol), ΔG (A to B) (kJ/mol), B at equilibrium (%)
- CC(C)c1ncccc1C=O: CC(C)=C1N=CC=CC1C=O, 121, 116, <1
- CC(C)c1ncccc1C=O: CC(C)=c1ncccc1=CO, 124, 125, <1
- CC(C)c1ncccc1C=O: CC(C)=C1NC=CC=C1C=O, 92, 92, <1
- CC(C)c1ncccc1CO: CC(C)=C1NC=CC=C1CO, 108, 106, <1
- CC(C)c1ncccc1Cl: CC(C)=C1NC=CC=C1Cl, 113, 109, <1
- CC(C)c1ncccc1F: CC(C)=C1NC=CC=C1F, 101, 97, <1
- CC(C)c1ncccc1N: CC(C)=C1NC=CC=C1N, 108, 105, <1
- CC(C)c1ncccc1N: CC(C)C1=NC=CCC1=N, 114, 111, <1
- CC(C)c1ncccc1N: CC(C)=C1NC=CCC1=N, 124, 120, <1
- CC(C)c1ncccc1N(C)C: CC(C)=C1NC=CC=C1N(C)C, 99, 98, <1